Conformers, calculated (gas phase, atoms numbered as in the SMILES, hydrogens last, from a machine-learned potential, ±0.1 kcal/mol)

**CCC(F)(F)S[C@H]1CCCC[C@@H]1[N+](=O)[O-]**

| conformer | shape | ΔE (kcal/mol) |
| --- | --- | --- |
| 1 | C1-C2-C3-F4 -175°; C2-C3-S6-C7 75°; C3-S6-C7-C8 102°; C11-C12-N13-O14 104°; S6 on C7 equatorial; N13 on C12 equatorial | 0.00 |
| 2 | C1-C2-C3-F4 -54°; C2-C3-S6-C7 -166°; C3-S6-C7-C8 -49°; C11-C12-N13-O14 -74°; S6 on C7 equatorial; N13 on C12 equatorial | 0.44 |
| 3 | C1-C2-C3-F4 -61°; C2-C3-S6-C7 177°; C3-S6-C7-C8 94°; C11-C12-N13-O14 -70°; S6 on C7 equatorial; N13 on C12 equatorial | 0.51 |
| 4 | C1-C2-C3-F4 -59°; C2-C3-S6-C7 177°; C3-S6-C7-C8 95°; C11-C12-N13-O14 107°; S6 on C7 equatorial; N13 on C12 equatorial | 0.55 |
| 5 | C1-C2-C3-F4 -55°; C2-C3-S6-C7 78°; C3-S6-C7-C8 100°; C11-C12-N13-O14 -73°; S6 on C7 equatorial; N13 on C12 equatorial | 0.75 |

**CCC(F)(F)c1cc(OC(F)(F)F)c(C)s1**

| conformer | shape | ΔE (kcal/mol) |
| --- | --- | --- |
| 1 | C1-C2-C3-F4 -179°; C2-C3-C6-C7 -105°; C7-C8-O9-C10 85°; C8-O9-C10-F11 -61° | 0.00 |
| 2 | C1-C2-C3-F4 -178°; C2-C3-C6-C7 -111°; C7-C8-O9-C10 -86°; C8-O9-C10-F11 180° | 0.10 |
| 3 | C1-C2-C3-F4 -58°; C2-C3-C6-C7 -88°; C7-C8-O9-C10 86°; C8-O9-C10-F11 -61° | 0.52 |
| 4 | C1-C2-C3-F4 -57°; C2-C3-C6-C7 -114°; C7-C8-O9-C10 -88°; C8-O9-C10-F11 179° | 0.62 |
| 5 | C1-C2-C3-F4 -59°; C2-C3-C6-C7 -52°; C7-C8-O9-C10 -87°; C8-O9-C10-F11 -179° | 0.83 |

**CCC(F)(F)c1ncccc1[N+](=O)[O-]**

| conformer | shape | ΔE (kcal/mol) |
| --- | --- | --- |
| 1 | C1-C2-C3-F4 59°; C2-C3-C6-N7 -85°; C10-C11-N12-O13 -52° | 0.00 |
| 2 | C1-C2-C3-F4 -62°; C2-C3-C6-N7 -91°; C10-C11-N12-O13 126° | 0.28 |
| 3 | C1-C2-C3-F4 60°; C2-C3-C6-N7 -23°; C10-C11-N12-O13 -123° | 0.85 |